Relaxed molecules, calculated positions (nm). Atoms in the order of the SMILES, hydrogens last

C#CCN(CO)C(=O)O

C1: at (-0.2172, -0.0820, 0.2203)
C2: at (-0.1324, -0.0962, 0.1360)
C3: at (-0.0308, -0.1131, 0.0318)
N4: at (0.0261, 0.0144, -0.0093)
C5: at (-0.0572, 0.1056, -0.0851)
O6: at (-0.0470, 0.0861, -0.2236)
C7: at (0.1594, 0.0365, -0.0179)
O8: at (0.2090, 0.1300, -0.0775)
O9: at (0.2334, -0.0558, 0.0472)
H10: at (-0.2915, -0.0700, 0.2952)
H11: at (0.0490, -0.1768, 0.0684)
H12: at (-0.0758, -0.1620, -0.0548)
H13: at (-0.1604, 0.0865, -0.0573)
H14: at (-0.0296, 0.2072, -0.0576)
H15: at (0.0401, 0.1182, -0.2490)
H16: at (0.3248, -0.0289, 0.0331)

Bonds of each atom but hydrogen, with their lengths:
C1: C2 0.1204, H10 0.1062
C2: C1 0.1204, C3 0.1465
C3: C2 0.1465, N4 0.1455, H11 0.1085, H12 0.1092
N4: C3 0.1455, C5 0.1449, C7 0.1354
C5: N4 0.1449, O6 0.1402, H13 0.1086, H14 0.1088
O6: C5 0.1402, H15 0.0962
C7: N4 0.1354, O8 0.1215, O9 0.1350
O8: C7 0.1215
O9: C7 0.1350, H16 0.0963

C#CCC(=S)Cc1ccc(OC)cc1

C1: at (-0.2904, -0.2894, -0.0720)
C2: at (-0.1849, -0.2869, -0.0138)
C3: at (-0.0556, -0.2853, 0.0545)
C4: at (0.0617, -0.2808, -0.0418)
S5: at (0.1862, -0.3832, -0.0272)
C6: at (0.0575, -0.1711, -0.1451)
C7: at (0.0628, -0.0356, -0.0783)
C8: at (0.1835, 0.0118, -0.0259)
C9: at (0.1901, 0.1339, 0.0385)
C10: at (0.0749, 0.2118, 0.0527)
O11: at (0.0914, 0.3302, 0.1172)
C12: at (-0.0239, 0.4102, 0.1343)
C13: at (-0.0461, 0.1661, 0.0016)
C14: at (-0.0509, 0.0425, -0.0633)
H15: at (-0.3838, -0.2924, -0.1224)
H16: at (-0.0456, -0.3725, 0.1187)
H17: at (-0.0500, -0.1961, 0.1174)
H18: at (0.1413, -0.1840, -0.2131)
H19: at (-0.0355, -0.1801, -0.2016)
H20: at (0.2730, -0.0482, -0.0360)
H21: at (0.2832, 0.1713, 0.0785)
H22: at (-0.0663, 0.4394, 0.0380)
H23: at (-0.0997, 0.3582, 0.1930)
H24: at (0.0088, 0.4988, 0.1877)
H25: at (-0.1364, 0.2243, 0.0110)
H26: at (-0.1454, 0.0072, -0.1024)

Bonds of each atom but hydrogen, with their lengths:
C1: C2 0.1205, H15 0.1062
C2: C1 0.1205, C3 0.1462
C3: C2 0.1462, C4 0.1518, H16 0.1087, H17 0.1093
C4: C3 0.1518, S5 0.1619, C6 0.1507
S5: C4 0.1619
C6: C4 0.1507, C7 0.1512, H18 0.1087, H19 0.1092
C7: C6 0.1512, C8 0.1399, C14 0.1388
C8: C7 0.1399, C9 0.1382, H20 0.1082
C9: C8 0.1382, C10 0.1398, H21 0.1080
C10: C9 0.1398, O11 0.1358, C13 0.1391
O11: C10 0.1358, C12 0.1414
C12: O11 0.1414, H22 0.1092, H23 0.1091, H24 0.1085
C13: C10 0.1391, C14 0.1397, H25 0.1078
C14: C7 0.1388, C13 0.1397, H26 0.1082

CC(=O)NCNC(=O)[C@H](N)[C@H]1CO1

C1: at (0.2034, -0.2835, -0.1766)
C2: at (0.1685, -0.1377, -0.1921)
O3: at (0.1020, -0.0963, -0.2854)
N4: at (0.2180, -0.0542, -0.0962)
C5: at (0.1772, 0.0839, -0.0935)
N6: at (0.0471, 0.1043, -0.0337)
C7: at (0.0313, 0.0816, 0.0982)
O8: at (0.1244, 0.0495, 0.1708)
C9: at (-0.1098, 0.1028, 0.1536)
N10: at (-0.1173, 0.0438, 0.2858)
C11: at (-0.2144, 0.0394, 0.0651)
C12: at (-0.3416, 0.1064, 0.0398)
O13: at (-0.2389, 0.1048, -0.0601)
H14: at (0.2538, -0.3168, -0.2670)
H15: at (0.1111, -0.3402, -0.1671)
H16: at (0.2669, -0.3030, -0.0905)
H17: at (0.2523, -0.0931, -0.0102)
H18: at (0.2510, 0.1395, -0.0364)
H19: at (0.1733, 0.1202, -0.1956)
H20: at (-0.0340, 0.1176, -0.0920)
H21: at (-0.1264, 0.2113, 0.1523)
H22: at (-0.0236, 0.0384, 0.3241)
H23: at (-0.1748, 0.0991, 0.3475)
H24: at (-0.2104, -0.0687, 0.0598)
H25: at (-0.3597, 0.2034, 0.0844)
H26: at (-0.4290, 0.0477, 0.0152)

Bonds of each atom but hydrogen, with their lengths:
C1: C2 0.1507, H14 0.1087, H15 0.1087, H16 0.1087
C2: C1 0.1507, O3 0.1218, N4 0.1365
O3: C2 0.1218
N4: C2 0.1365, C5 0.1440, H17 0.1004
C5: N4 0.1440, N6 0.1446, H18 0.1086, H19 0.1084
N6: C5 0.1446, C7 0.1348, H20 0.1008
C7: N6 0.1348, O8 0.1223, C9 0.1531
O8: C7 0.1223
C9: C7 0.1531, N10 0.1450, C11 0.1510, H21 0.1098
N10: C9 0.1450, H22 0.1014, H23 0.1009
C11: C9 0.1510, C12 0.1460, O13 0.1434, H24 0.1083
C12: C11 0.1460, O13 0.1433, H25 0.1083, H26 0.1081
O13: C11 0.1434, C12 0.1433

C9 [C@H]: H21, N10, C11 anticlockwise seen from C7

CC(=O)C(=O)CC(=O)C(C)C

C1: at (0.0609, 0.1087, -0.3441)
C2: at (0.0684, 0.0177, -0.2259)
O3: at (0.0023, -0.0827, -0.2114)
C4: at (0.1704, 0.0542, -0.1172)
O5: at (0.2641, 0.1259, -0.1429)
C6: at (0.1458, -0.0081, 0.0177)
C7: at (0.0104, 0.0363, 0.0702)
O8: at (-0.0440, 0.1336, 0.0224)
C9: at (-0.0516, -0.0462, 0.1806)
C10: at (-0.1183, -0.1686, 0.1164)
C11: at (-0.1515, 0.0351, 0.2612)
H12: at (0.1599, 0.1211, -0.3875)
H13: at (-0.0090, 0.0687, -0.4168)
H14: at (0.0285, 0.2071, -0.3104)
H15: at (0.2234, 0.0250, 0.0867)
H16: at (0.1494, -0.1168, 0.0105)
H17: at (0.0296, -0.0810, 0.2450)
H18: at (-0.1605, -0.2322, 0.1940)
H19: at (-0.1988, -0.1367, 0.0503)
H20: at (-0.0483, -0.2277, 0.0577)
H21: at (-0.2317, 0.0708, 0.1969)
H22: at (-0.1947, -0.0264, 0.3400)
H23: at (-0.1043, 0.1220, 0.3069)

Bonds of each atom but hydrogen, with their lengths:
C1: C2 0.1494, H12 0.1088, H13 0.1085, H14 0.1089
C2: C1 0.1494, O3 0.1211, C4 0.1535
O3: C2 0.1211
C4: C2 0.1535, O5 0.1208, C6 0.1506
O5: C4 0.1208
C6: C4 0.1506, C7 0.1519, H15 0.1090, H16 0.1090
C7: C6 0.1519, O8 0.1213, C9 0.1511
O8: C7 0.1213
C9: C7 0.1511, C10 0.1535, C11 0.1519, H17 0.1093
C10: C9 0.1535, H18 0.1088, H19 0.1089, H20 0.1088
C11: C9 0.1519, H21 0.1088, H22 0.1089, H23 0.1089

C[C@H](C=O)CC(=O)O

C1: at (0.0533, -0.1937, -0.0352)
C2: at (-0.0275, -0.0659, -0.0126)
C3: at (-0.0812, -0.0191, -0.1457)
O4: at (-0.0466, 0.0824, -0.2009)
C5: at (0.0551, 0.0425, 0.0538)
C6: at (-0.0287, 0.1607, 0.0940)
O7: at (-0.1489, 0.1628, 0.0987)
O8: at (0.0475, 0.2663, 0.1284)
H9: at (-0.0058, -0.2691, -0.0872)
H10: at (0.0852, -0.2359, 0.0599)
H11: at (0.1421, -0.1729, -0.0950)
H12: at (-0.1144, -0.0891, 0.0496)
H13: at (-0.1539, -0.0872, -0.1934)
H14: at (0.1344, 0.0773, -0.0120)
H15: at (0.1028, 0.0041, 0.1442)
H16: at (-0.0136, 0.3366, 0.1537)

Bonds of each atom but hydrogen, with their lengths:
C1: C2 0.1529, H9 0.1090, H10 0.1088, H11 0.1091
C2: C1 0.1529, C3 0.1510, C5 0.1516, H12 0.1094
C3: C2 0.1510, O4 0.1206, H13 0.1104
O4: C3 0.1206
C5: C2 0.1516, C6 0.1504, H14 0.1088, H15 0.1092
C6: C5 0.1504, O7 0.1203, O8 0.1347
O7: C6 0.1203
O8: C6 0.1347, H16 0.0965

C2 [C@H]: H12, C3, C5 anticlockwise seen from C1

C#CCC(=N)c1cccs1

C1: at (-0.2129, 0.0341, -0.3493)
C2: at (-0.1284, 0.0035, -0.2691)
C3: at (-0.0288, -0.0308, -0.1686)
C4: at (-0.0584, 0.0290, -0.0318)
N5: at (-0.1587, 0.1023, -0.0036)
C6: at (0.0383, -0.0022, 0.0745)
C7: at (0.0321, 0.0383, 0.2055)
C8: at (0.1410, -0.0089, 0.2827)
C9: at (0.2283, -0.0846, 0.2093)
S10: at (0.1784, -0.0986, 0.0467)
H11: at (-0.2863, 0.0600, -0.4216)
H12: at (-0.0222, -0.1394, -0.1589)
H13: at (0.0698, 0.0032, -0.2012)
H14: at (-0.2167, 0.1151, -0.0865)
H15: at (-0.0486, 0.0996, 0.2422)
H16: at (0.1544, 0.0119, 0.3877)
H17: at (0.3188, -0.1327, 0.2422)

Bonds of each atom but hydrogen, with their lengths:
C1: C2 0.1205, H11 0.1062
C2: C1 0.1205, C3 0.1456
C3: C2 0.1456, C4 0.1522, H12 0.1092, H13 0.1093
C4: C3 0.1522, N5 0.1274, C6 0.1471
N5: C4 0.1274, H14 0.1020
C6: C4 0.1471, C7 0.1373, S10 0.1723
C7: C6 0.1373, C8 0.1416, H15 0.1078
C8: C7 0.1416, C9 0.1369, H16 0.1079
C9: C8 0.1369, S10 0.1707, H17 0.1076
S10: C6 0.1723, C9 0.1707